Bond dissociation enthalpies, computed (isolated molecules, 298.15 K, machine-learned potential, ±2 kJ/mol)

**NCCOC(=O)CON=O**

| bond | radicals formed | bond dissociation enthalpy (kJ/mol) |
| --- | --- | --- |
| N-O | NCCOC(=O)C[O] + [N]=O | 175.4 |
| C-O | [CH2]C(=O)OCCN + [O]N=O | 221.1 |
| C-C | [CH2]N + [CH2]OC(=O)CON=O | 349.1 |
| C-N | amino radical ([NH2]) + [CH2]COC(=O)CON=O | 363.9 |
| C-C | NCCO[C]=O + [CH2]ON=O | 367.6 |
| C-H | NCCOC(=O)[CH]ON=O + hydrogen atom ([H]) | 378.4 |
| C-H | N[CH]COC(=O)CON=O + hydrogen atom ([H]) | 384.4 |
| C-O | [CH2]CN + [O]C(=O)CON=O | 386.7 |
| C-H | NC[CH]OC(=O)CON=O + hydrogen atom ([H]) | 413.5 |
| C-O | NCC[O] + O=[C]CON=O | 418.6 |
| N-H | [NH]CCOC(=O)CON=O + hydrogen atom ([H]) | 421.6 |

**NCCOC(=O)C[N+](=O)[O-]**

| bond | radicals formed | bond dissociation enthalpy (kJ/mol) |
| --- | --- | --- |
| C-N | [CH2]C(=O)OCCN + O=[N+][O-] | 220.6 |
| C-C | [CH2]N + [CH2]OC(=O)C[N+](=O)[O-] | 354.7 |
| C-N | amino radical ([NH2]) + [CH2]COC(=O)C[N+](=O)[O-] | 367.0 |
| C-C | NCCO[C]=O + [CH2][N+](=O)[O-] | 371.2 |
| C-H | N[CH]COC(=O)C[N+](=O)[O-] + hydrogen atom ([H]) | 373.0 |
| C-O | [CH2]CN + [O]C(=O)C[N+](=O)[O-] | 396.9 |
| C-H | NCCOC(=O)[CH][N+](=O)[O-] + hydrogen atom ([H]) | 413.8 |
| C-H | NC[CH]OC(=O)C[N+](=O)[O-] + hydrogen atom ([H]) | 416.6 |
| C-O | NCC[O] + O=[C]C[N+](=O)[O-] | 423.0 |
| N-H | [NH]CCOC(=O)C[N+](=O)[O-] + hydrogen atom ([H]) | 424.4 |

**NCOC(=O)CBr**

| bond | radicals formed | bond dissociation enthalpy (kJ/mol) |
| --- | --- | --- |
| C-Br | [CH2]C(=O)OCN + bromine atom ([Br]) | 264.1 |
| C-C | NCO[C]=O + [CH2]Br | 368.0 |
| C-O | [CH2]N + [O]C(=O)CBr | 368.3 |
| C-N | amino radical ([NH2]) + [CH2]OC(=O)CBr | 381.1 |
| C-H | NCOC(=O)[CH]Br + hydrogen atom ([H]) | 389.9 |
| C-H | N[CH]OC(=O)CBr + hydrogen atom ([H]) | 405.9 |
| C-O | NC[O] + O=[C]CBr | 406.8 |
| N-H | [NH]COC(=O)CBr + hydrogen atom ([H]) | 435.8 |